Deprotonation enthalpies of CC(C)(C)C(=O)CC=O, computed (gas phase, 298.15 K, machine-learned potential, ±2 kJ/mol)

ion formed,atom,deprotonation enthalpy (kJ/mol)
CC(C)(C)C(=O)[CH-]C=O,C,1413.9